## Bond dissociation enthalpy by substituent, calculated (isolated molecules, 298.15 K, ±0.02 eV)

| substituent | molecule | product | bond dissociation enthalpy (eV) |
| --- | --- | --- | --- |
| tert-butyl | CC(C)(C)c1cccc(C(=O)O)n1 | CC(C)(C)c1c[c]cc(C(=O)O)n1 + [H] | 4.873 |
| dimethylamino | CN(C)c1cccc(C(=O)O)n1 | CN(C)c1c[c]cc(C(=O)O)n1 + [H] | 4.873 |
| aminomethyl | NCc1cccc(C(=O)O)n1 | NCc1c[c]cc(C(=O)O)n1 + [H] | 4.874 |
| benzyl | O=C(O)c1cccc(Cc2ccccc2)n1 | O=C(O)c1c[c]cc(Cc2ccccc2)n1 + [H] | 4.878 |
| isopropyl | CC(C)c1cccc(C(=O)O)n1 | CC(C)c1c[c]cc(C(=O)O)n1 + [H] | 4.878 |
| ethyl | CCc1cccc(C(=O)O)n1 | CCc1c[c]cc(C(=O)O)n1 + [H] | 4.881 |
| hydroxymethyl | O=C(O)c1cccc(CO)n1 | O=C(O)c1c[c]cc(CO)n1 + [H] | 4.882 |
| cyclopropyl | O=C(O)c1cccc(C2CC2)n1 | O=C(O)c1c[c]cc(C2CC2)n1 + [H] | 4.883 |
| amino | Nc1cccc(C(=O)O)n1 | Nc1c[c]cc(C(=O)O)n1 + [H] | 4.887 |
| phenyl | O=C(O)c1cccc(-c2ccccc2)n1 | O=C(O)c1c[c]cc(-c2ccccc2)n1 + [H] | 4.888 |
| vinyl | C=Cc1cccc(C(=O)O)n1 | C=Cc1c[c]cc(C(=O)O)n1 + [H] | 4.889 |
| H | O=C(O)c1ccccn1 | O=C(O)c1c[c]ccn1 + [H] | 4.890 |
| methylthio | CSc1cccc(C(=O)O)n1 | CSc1c[c]cc(C(=O)O)n1 + [H] | 4.891 |
| acetyl | CC(=O)c1cccc(C(=O)O)n1 | CC(=O)c1c[c]cc(C(=O)O)n1 + [H] | 4.895 |
| mercapto | O=C(O)c1cccc(S)n1 | O=C(O)c1c[c]cc(S)n1 + [H] | 4.897 |
| acetamido | CC(=O)Nc1cccc(C(=O)O)n1 | CC(=O)Nc1c[c]cc(C(=O)O)n1 + [H] | 4.897 |
| methoxy | COc1cccc(C(=O)O)n1 | COc1c[c]cc(C(=O)O)n1 + [H] | 4.900 |
| ethynyl | C#Cc1cccc(C(=O)O)n1 | C#Cc1c[c]cc(C(=O)O)n1 + [H] | 4.900 |
| bromo | O=C(O)c1cccc(Br)n1 | O=C(O)c1c[c]cc(Br)n1 + [H] | 4.903 |
| carbamoyl | NC(=O)c1cccc(C(=O)O)n1 | NC(=O)c1c[c]cc(C(=O)O)n1 + [H] | 4.904 |
| formyl | O=Cc1cccc(C(=O)O)n1 | O=Cc1c[c]cc(C(=O)O)n1 + [H] | 4.904 |
| methoxycarbonyl | COC(=O)c1cccc(C(=O)O)n1 | COC(=O)c1c[c]cc(C(=O)O)n1 + [H] | 4.905 |
| hydroxy | O=C(O)c1cccc(O)n1 | O=C(O)c1c[c]cc(O)n1 + [H] | 4.908 |
| chloro | O=C(O)c1cccc(Cl)n1 | O=C(O)c1c[c]cc(Cl)n1 + [H] | 4.909 |
| methylsulfonyl | CS(=O)(=O)c1cccc(C(=O)O)n1 | CS(=O)(=O)c1c[c]cc(C(=O)O)n1 + [H] | 4.910 |
| carboxy | O=C(O)c1cccc(C(=O)O)n1 | O=C(O)c1c[c]cc(C(=O)O)n1 + [H] | 4.910 |
| acetoxy | CC(=O)Oc1cccc(C(=O)O)n1 | CC(=O)Oc1c[c]cc(C(=O)O)n1 + [H] | 4.913 |
| trifluoromethyl | O=C(O)c1cccc(C(F)(F)F)n1 | O=C(O)c1c[c]cc(C(F)(F)F)n1 + [H] | 4.920 |
| fluoro | O=C(O)c1cccc(F)n1 | O=C(O)c1c[c]cc(F)n1 + [H] | 4.923 |
| cyano | N#Cc1cccc(C(=O)O)n1 | N#Cc1c[c]cc(C(=O)O)n1 + [H] | 4.926 |
| nitro | O=C(O)c1cccc([N+](=O)[O-])n1 | O=C(O)c1c[c]cc([N+](=O)[O-])n1 + [H] | 4.935 |

| substituent | molecule | product | bond dissociation enthalpy (eV) |
| --- | --- | --- | --- |
| dimethylamino | CC(C)c1nc(N(C)C)c[nH]1 | CC(C)c1nc(N(C)C)[c][nH]1 + [H] | 4.704 |
| amino | CC(C)c1nc(N)c[nH]1 | CC(C)c1nc(N)[c][nH]1 + [H] | 4.822 |
| methoxy | COc1c[nH]c(C(C)C)n1 | COc1[c][nH]c(C(C)C)n1 + [H] | 5.059 |
| hydroxy | CC(C)c1nc(O)c[nH]1 | CC(C)c1nc(O)[c][nH]1 + [H] | 5.082 |
| acetamido | CC(=O)Nc1c[nH]c(C(C)C)n1 | CC(=O)Nc1[c][nH]c(C(C)C)n1 + [H] | 5.177 |
| phenyl | CC(C)c1nc(-c2ccccc2)c[nH]1 | CC(C)c1nc(-c2ccccc2)[c][nH]1 + [H] | 5.190 |
| isopropyl | CC(C)c1c[nH]c(C(C)C)n1 | CC(C)c1[c][nH]c(C(C)C)n1 + [H] | 5.200 |
| tert-butyl | CC(C)c1nc(C(C)(C)C)c[nH]1 | CC(C)c1nc(C(C)(C)C)[c][nH]1 + [H] | 5.200 |
| ethyl | CCc1c[nH]c(C(C)C)n1 | CCc1[c][nH]c(C(C)C)n1 + [H] | 5.208 |
| methyl | Cc1c[nH]c(C(C)C)n1 | Cc1[c][nH]c(C(C)C)n1 + [H] | 5.210 |
| vinyl | C=Cc1c[nH]c(C(C)C)n1 | C=Cc1[c][nH]c(C(C)C)n1 + [H] | 5.211 |
| H | CC(C)c1ncc[nH]1 | CC(C)c1nc[c][nH]1 + [H] | 5.213 |
| aminomethyl | CC(C)c1nc(CN)c[nH]1 | CC(C)c1nc(CN)[c][nH]1 + [H] | 5.214 |
| benzyl | CC(C)c1nc(Cc2ccccc2)c[nH]1 | CC(C)c1nc(Cc2ccccc2)[c][nH]1 + [H] | 5.219 |
| cyclopropyl | CC(C)c1nc(C2CC2)c[nH]1 | CC(C)c1nc(C2CC2)[c][nH]1 + [H] | 5.222 |
| hydroxymethyl | CC(C)c1nc(CO)c[nH]1 | CC(C)c1nc(CO)[c][nH]1 + [H] | 5.229 |
| ethynyl | C#Cc1c[nH]c(C(C)C)n1 | C#Cc1[c][nH]c(C(C)C)n1 + [H] | 5.246 |
| methylthio | CSc1c[nH]c(C(C)C)n1 | CSc1[c][nH]c(C(C)C)n1 + [H] | 5.251 |
| methoxycarbonyl | COC(=O)c1c[nH]c(C(C)C)n1 | COC(=O)c1[c][nH]c(C(C)C)n1 + [H] | 5.265 |
| formyl | CC(C)c1nc(C=O)c[nH]1 | CC(C)c1nc(C=O)[c][nH]1 + [H] | 5.265 |
| acetyl | CC(=O)c1c[nH]c(C(C)C)n1 | CC(=O)c1[c][nH]c(C(C)C)n1 + [H] | 5.269 |
| cyano | CC(C)c1nc(C#N)c[nH]1 | CC(C)c1nc(C#N)[c][nH]1 + [H] | 5.272 |
| trifluoromethyl | CC(C)c1nc(C(F)(F)F)c[nH]1 | CC(C)c1nc(C(F)(F)F)[c][nH]1 + [H] | 5.276 |
| acetoxy | CC(=O)Oc1c[nH]c(C(C)C)n1 | CC(=O)Oc1[c][nH]c(C(C)C)n1 + [H] | 5.278 |
| carbamoyl | CC(C)c1nc(C(N)=O)c[nH]1 | CC(C)c1nc(C(N)=O)[c][nH]1 + [H] | 5.285 |
| bromo | CC(C)c1nc(Br)c[nH]1 | CC(C)c1nc(Br)[c][nH]1 + [H] | 5.287 |
| chloro | CC(C)c1nc(Cl)c[nH]1 | CC(C)c1nc(Cl)[c][nH]1 + [H] | 5.289 |
| carboxy | CC(C)c1nc(C(=O)O)c[nH]1 | CC(C)c1nc(C(=O)O)[c][nH]1 + [H] | 5.302 |
| fluoro | CC(C)c1nc(F)c[nH]1 | CC(C)c1nc(F)[c][nH]1 + [H] | 5.306 |
| methylsulfonyl | CC(C)c1nc(S(C)(=O)=O)c[nH]1 | CC(C)c1nc(S(C)(=O)=O)[c][nH]1 + [H] | 5.318 |
| nitro | CC(C)c1nc([N+](=O)[O-])c[nH]1 | CC(C)c1nc([N+](=O)[O-])[c][nH]1 + [H] | 5.321 |

| substituent | molecule | product | bond dissociation enthalpy (eV) |
| --- | --- | --- | --- |
| dimethylamino | CN(C)c1ccc(N(C)C)cc1 | CN(C)c1[c]cc(N(C)C)cc1 + [H] | 4.804 |
| tert-butyl | CN(C)c1ccc(C(C)(C)C)cc1 | CN(C)c1[c]cc(C(C)(C)C)cc1 + [H] | 4.807 |
| isopropyl | CC(C)c1ccc(N(C)C)cc1 | CC(C)c1c[c]c(N(C)C)cc1 + [H] | 4.808 |
| isopropenyl | C=C(C)c1ccc(N(C)C)cc1 | C=C(C)c1c[c]c(N(C)C)cc1 + [H] | 4.811 |
| methyl | Cc1ccc(N(C)C)cc1 | Cc1c[c]c(N(C)C)cc1 + [H] | 4.813 |
| cyclopropyl | CN(C)c1ccc(C2CC2)cc1 | CN(C)c1[c]cc(C2CC2)cc1 + [H] | 4.813 |
| ethyl | CCc1ccc(N(C)C)cc1 | CCc1c[c]c(N(C)C)cc1 + [H] | 4.814 |
| methoxy | COc1ccc(N(C)C)cc1 | COc1c[c]c(N(C)C)cc1 + [H] | 4.814 |
| aminomethyl | CN(C)c1ccc(CN)cc1 | CN(C)c1[c]cc(CN)cc1 + [H] | 4.814 |
| hydroxymethyl | CN(C)c1ccc(CO)cc1 | CN(C)c1[c]cc(CO)cc1 + [H] | 4.815 |
| amino | CN(C)c1ccc(N)cc1 | CN(C)c1[c]cc(N)cc1 + [H] | 4.815 |
| methylthio | CSc1ccc(N(C)C)cc1 | CSc1c[c]c(N(C)C)cc1 + [H] | 4.816 |
| acetamido | CC(=O)Nc1ccc(N(C)C)cc1 | CC(=O)Nc1c[c]c(N(C)C)cc1 + [H] | 4.819 |
| H | CN(C)c1ccccc1 | CN(C)c1[c]cccc1 + [H] | 4.819 |
| phenyl | CN(C)c1ccc(-c2ccccc2)cc1 | CN(C)c1[c]cc(-c2ccccc2)cc1 + [H] | 4.820 |
| acetyl | CC(=O)c1ccc(N(C)C)cc1 | CC(=O)c1c[c]c(N(C)C)cc1 + [H] | 4.820 |
| benzyl | CN(C)c1ccc(Cc2ccccc2)cc1 | CN(C)c1[c]cc(Cc2ccccc2)cc1 + [H] | 4.820 |
| mercapto | CN(C)c1ccc(S)cc1 | CN(C)c1[c]cc(S)cc1 + [H] | 4.821 |
| formyl | CN(C)c1ccc(C=O)cc1 | CN(C)c1[c]cc(C=O)cc1 + [H] | 4.825 |
| phenoxy | CN(C)c1ccc(Oc2ccccc2)cc1 | CN(C)c1[c]cc(Oc2ccccc2)cc1 + [H] | 4.826 |
| hydroxy | CN(C)c1ccc(O)cc1 | CN(C)c1[c]cc(O)cc1 + [H] | 4.826 |
| vinyl | C=Cc1ccc(N(C)C)cc1 | C=Cc1c[c]c(N(C)C)cc1 + [H] | 4.827 |
| carbamoyl | CN(C)c1ccc(C(N)=O)cc1 | CN(C)c1[c]cc(C(N)=O)cc1 + [H] | 4.827 |
| bromo | CN(C)c1ccc(Br)cc1 | CN(C)c1[c]cc(Br)cc1 + [H] | 4.827 |
| acetoxy | CC(=O)Oc1ccc(N(C)C)cc1 | CC(=O)Oc1c[c]c(N(C)C)cc1 + [H] | 4.829 |
| ethynyl | C#Cc1ccc(N(C)C)cc1 | C#Cc1c[c]c(N(C)C)cc1 + [H] | 4.830 |
| chloro | CN(C)c1ccc(Cl)cc1 | CN(C)c1[c]cc(Cl)cc1 + [H] | 4.832 |
| methoxycarbonyl | COC(=O)c1ccc(N(C)C)cc1 | COC(=O)c1c[c]c(N(C)C)cc1 + [H] | 4.834 |
| fluoro | CN(C)c1ccc(F)cc1 | CN(C)c1[c]cc(F)cc1 + [H] | 4.834 |
| carboxy | CN(C)c1ccc(C(=O)O)cc1 | CN(C)c1[c]cc(C(=O)O)cc1 + [H] | 4.839 |
| methylsulfonyl | CN(C)c1ccc(S(C)(=O)=O)cc1 | CN(C)c1[c]cc(S(C)(=O)=O)cc1 + [H] | 4.845 |
| trifluoromethyl | CN(C)c1ccc(C(F)(F)F)cc1 | CN(C)c1[c]cc(C(F)(F)F)cc1 + [H] | 4.850 |
| cyano | CN(C)c1ccc(C#N)cc1 | CN(C)c1[c]cc(C#N)cc1 + [H] | 4.853 |
| nitro | CN(C)c1ccc([N+](=O)[O-])cc1 | CN(C)c1[c]cc([N+](=O)[O-])cc1 + [H] | 4.858 |